# Conformers (computed, isolated molecules, atoms numbered as in the SMILES, hydrogens last, ±0.4 kJ/mol)

## ClBCc1ccco1

{"conformer": "1", "shape": "Cl1-B2-C3-C4 -9°; B2-C3-C4-C5 108°", "energy_above_the_lowest_kj_per_mol": 0.00}
{"conformer": "2", "shape": "Cl1-B2-C3-C4 -178°; B2-C3-C4-C5 116°", "energy_above_the_lowest_kj_per_mol": 0.76}
{"conformer": "3", "shape": "Cl1-B2-C3-C4 92°; B2-C3-C4-C5 87°", "energy_above_the_lowest_kj_per_mol": 3.19}

## COc1ccc(/C=C/S)cc1

{"conformer": "1", "shape": "C1-O2-C3-C4 180°; C5-C6-C7-C8 -12°; C7-C8-S9-H19 147°", "energy_above_the_lowest_kj_per_mol": 0.00}
{"conformer": "2", "shape": "C1-O2-C3-C4 -1°; C5-C6-C7-C8 172°; C7-C8-S9-H19 1°", "energy_above_the_lowest_kj_per_mol": 0.01}

## COc1ccc(/C=C\S)cc1

{"conformer": "1", "shape": "C1-O2-C3-C4 -180°; C5-C6-C7-C8 157°; C7-C8-S9-H19 -171°", "energy_above_the_lowest_kj_per_mol": 0.00}
{"conformer": "2", "shape": "C1-O2-C3-C4 -180°; C5-C6-C7-C8 23°; C7-C8-S9-H19 171°", "energy_above_the_lowest_kj_per_mol": 0.54}
{"conformer": "3", "shape": "C1-O2-C3-C4 -1°; C5-C6-C7-C8 137°; C7-C8-S9-H19 -9°", "energy_above_the_lowest_kj_per_mol": 1.53}

## NC(=O)CC(=O)C(=O)Cc1ccc(N)cc1

{"conformer": "1", "shape": "H17-N1-C2-O3 166°; N1-C2-C4-C5 58°; C2-C4-C5-O6 -90°; C4-C5-C7-O8 40°; C5-C7-C9-C10 58°", "energy_above_the_lowest_kj_per_mol": 0.00}
{"conformer": "2", "shape": "H17-N1-C2-O3 8°; N1-C2-C4-C5 30°; C2-C4-C5-O6 -18°; C4-C5-C7-O8 27°; C5-C7-C9-C10 70°; hydrogen bond N1-H···O6 2.00 Å", "energy_above_the_lowest_kj_per_mol": 2.95}
{"conformer": "3", "shape": "H17-N1-C2-O3 -175°; N1-C2-C4-C5 -4°; C2-C4-C5-O6 -1°; C4-C5-C7-O8 -23°; C5-C7-C9-C10 -72°; hydrogen bond N1-H···O6 1.97 Å", "energy_above_the_lowest_kj_per_mol": 3.15}
{"conformer": "4", "shape": "H17-N1-C2-O3 -1°; N1-C2-C4-C5 -1°; C2-C4-C5-O6 -4°; C4-C5-C7-O8 -28°; C5-C7-C9-C10 -71°; hydrogen bond N1-H···O6 1.97 Å", "energy_above_the_lowest_kj_per_mol": 3.35}
{"conformer": "5", "shape": "H17-N1-C2-O3 7°; N1-C2-C4-C5 23°; C2-C4-C5-O6 -12°; C4-C5-C7-O8 24°; C5-C7-C9-C10 71°; hydrogen bond N1-H···O6 1.99 Å", "energy_above_the_lowest_kj_per_mol": 3.45}